Conformers (computed, isolated molecules, atoms numbered as in the SMILES, hydrogens last, ±0.1 kcal/mol)

c1ccc2c(c1)CC[C@H]1OCC[C@@H]21:

conformer,shape,relative energy (kcal/mol)
1,differs in other angles,0.00
2,differs in other angles,0.17
3,differs in other angles,0.98

c1ccc2c(c1)CC[C@H]2CNc1cnns1:

conformer,shape,relative energy (kcal/mol)
1,C8-C9-C10-N11 171°; C9-C10-N11-C12 69°; C10-N11-C12-C13 -156°,0.00
2,C8-C9-C10-N11 63°; C9-C10-N11-C12 -178°; C10-N11-C12-C13 -164°,0.40
3,C8-C9-C10-N11 60°; C9-C10-N11-C12 -174°; C10-N11-C12-C13 -162°,0.43
4,C8-C9-C10-N11 65°; C9-C10-N11-C12 -178°; C10-N11-C12-C13 17°,0.43
5,C8-C9-C10-N11 60°; C9-C10-N11-C12 -177°; C10-N11-C12-C13 16°,0.49

c1ccc2c(c1)CC[C@H]2COC1CCCC1:

conformer,shape,relative energy (kcal/mol)
1,C8-C9-C10-O11 -172°; C9-C10-O11-C12 -174°; C10-O11-C12-C13 80°,0.00
2,C8-C9-C10-O11 -173°; C9-C10-O11-C12 180°; C10-O11-C12-C13 -173°,0.48
3,C8-C9-C10-O11 -67°; C9-C10-O11-C12 179°; C10-O11-C12-C13 171°,0.59
4,C8-C9-C10-O11 -66°; C9-C10-O11-C12 179°; C10-O11-C12-C13 -169°,0.61

c1ccc2c(c1)CC[C@H]2Cc1ccc2cccnc2c1:

conformer,shape,relative energy (kcal/mol)
1,C8-C9-C10-C11 53°; C9-C10-C11-C12 -96°,0.00
2,C8-C9-C10-C11 179°; C9-C10-C11-C12 74°,0.01
3,C8-C9-C10-C11 177°; C9-C10-C11-C12 -96°,0.05
4,C8-C9-C10-C11 -63°; C9-C10-C11-C12 -76°,0.19
5,C8-C9-C10-C11 -67°; C9-C10-C11-C12 102°,0.73

c1ccc2c(c1)CC[C@H]2OC[C@H]1CCCCN1:

conformer,shape,relative energy (kcal/mol)
1,C8-C9-O10-C11 -149°; C9-O10-C11-C12 -160°; O10-C11-C12-C13 -61°; C11 on C12 equatorial,0.00
2,C8-C9-O10-C11 57°; C9-O10-C11-C12 166°; O10-C11-C12-C13 178°; C11 on C12 axial,0.48
3,C8-C9-O10-C11 -82°; C9-O10-C11-C12 -113°; O10-C11-C12-C13 -65°; C11 on C12 equatorial,1.12
4,C8-C9-O10-C11 -73°; C9-O10-C11-C12 97°; O10-C11-C12-C13 55°; C11 on C12 equatorial,1.87
5,C8-C9-O10-C11 -136°; C9-O10-C11-C12 80°; O10-C11-C12-C13 57°; C11 on C12 equatorial,2.35

c1ccc2c(c1)CCC[C@H](CN[C@H]1CC[C@@H]3CCOC[C@H]3N1)CC2:

conformer,shape,relative energy (kcal/mol)
1,C9-C10-C11-N12 177°; C10-C11-N12-C13 -49°; C11-N12-C13-C14 176°,0.00
2,C9-C10-C11-N12 173°; C10-C11-N12-C13 -163°; C11-N12-C13-C14 173°,0.28
3,C9-C10-C11-N12 175°; C10-C11-N12-C13 -71°; C11-N12-C13-C14 -36°,1.47
4,C9-C10-C11-N12 70°; C10-C11-N12-C13 -166°; C11-N12-C13-C14 -58°,1.90
5,C9-C10-C11-N12 59°; C10-C11-N12-C13 102°; C11-N12-C13-C14 -57°,2.35